Bond dissociation enthalpies (calculated, gas phase, 298.15 K, some bonds left out, ±2 kJ/mol)

**N#Cc1ccc([N+](=O)[O-])[nH]1**

| bond | radicals formed | bond dissociation enthalpy (kJ/mol) |
| --- | --- | --- |
| C-N | N#Cc1cc[c][nH]1 + O=[N+][O-] | 326.1 |
| N-H | N#CC1=CC=C([N+](=O)[O-])[N]1 + hydrogen atom, [H] | 419.5 |
| C-H | N#Cc1[c]cc([N+](=O)[O-])[nH]1 + hydrogen atom, [H] | 507.3 |
| C-H | N#Cc1c[c]c([N+](=O)[O-])[nH]1 + hydrogen atom, [H] | 512.2 |
| C-C | [C]#N + O=[N+]([O-])c1cc[c][nH]1 | 577.6 |

**NC(=O)c1ccc(C(=O)O)[nH]1**

| bond | radicals formed | bond dissociation enthalpy (kJ/mol) |
| --- | --- | --- |
| N-H | NC(=O)C1=CC=C(C(=O)O)[N]1 + hydrogen atom, [H] | 416.5 |
| C-N | amino radical, [NH2] + O=[C]c1ccc(C(=O)O)[nH]1 | 419.9 |
| C-O | NC(=O)c1ccc([C]=O)[nH]1 + hydroxyl radical, [OH] | 460.5 |
| C-C | N[C]=O + O=C(O)c1cc[c][nH]1 | 462.7 |
| O-H | NC(=O)c1ccc(C([O])=O)[nH]1 + hydrogen atom, [H] | 465.9 |
| N-H | [NH]C(=O)c1ccc(C(=O)O)[nH]1 + hydrogen atom, [H] | 466.5 |
| C-C | NC(=O)c1cc[c][nH]1 + O=[C]O | 483.9 |
| C-H | NC(=O)c1[c]cc(C(=O)O)[nH]1 + hydrogen atom, [H] | 497.5 |
| C-H | NC(=O)c1c[c]c(C(=O)O)[nH]1 + hydrogen atom, [H] | 503.6 |

**NC(=O)c1ccc(C=O)[nH]1**

| bond | radicals formed | bond dissociation enthalpy (kJ/mol) |
| --- | --- | --- |
| C-H | NC(=O)c1ccc([C]=O)[nH]1 + hydrogen atom, [H] | 385.2 |
| N-H | NC(=O)C1=CC=C(C=O)[N]1 + hydrogen atom, [H] | 408.9 |
| C-N | amino radical, [NH2] + O=[C]c1ccc(C=O)[nH]1 | 420.1 |
| C-C | NC(=O)c1cc[c][nH]1 + formyl radical, [CH]=O | 453.9 |
| C-C | N[C]=O + O=Cc1cc[c][nH]1 | 460.0 |
| N-H | [NH]C(=O)c1ccc(C=O)[nH]1 + hydrogen atom, [H] | 466.6 |
| C-H | NC(=O)c1[c]cc(C=O)[nH]1 + hydrogen atom, [H] | 497.4 |

**NC(=O)c1ccc(N)[nH]1**

| bond | radicals formed | bond dissociation enthalpy (kJ/mol) |
| --- | --- | --- |
| N-H | NC(=O)C1=CC=C(N)[N]1 + hydrogen atom, [H] | 329.2 |
| N-H | [NH]c1ccc(C(N)=O)[nH]1 + hydrogen atom, [H] | 336.5 |
| C-N | amino radical, [NH2] + Nc1ccc([C]=O)[nH]1 | 411.4 |
| N-H | [NH]C(=O)c1ccc(N)[nH]1 + hydrogen atom, [H] | 453.9 |
| C-N | NC(=O)c1cc[c][nH]1 + amino radical, [NH2] | 456.8 |
| C-C | N[C]=O + Nc1cc[c][nH]1 | 472.9 |
| C-H | NC(=O)c1[c]cc(N)[nH]1 + hydrogen atom, [H] | 495.4 |
| C-H | NC(=O)c1c[c]c(N)[nH]1 + hydrogen atom, [H] | 501.3 |

**NC(=O)c1ccc(Oc2ccccc2)[nH]1**

| bond | radicals formed | bond dissociation enthalpy (kJ/mol) |
| --- | --- | --- |
| N-H | NC(=O)C1=CC=C(Oc2ccccc2)[N]1 + hydrogen atom, [H] | 349.8 |
| C-O | NC(=O)c1cc[c][nH]1 + phenoxy radical, [O]c1ccccc1 | 360.2 |
| C-N | amino radical, [NH2] + O=[C]c1ccc(Oc2ccccc2)[nH]1 | 413.4 |
| N-H | [NH]C(=O)c1ccc(Oc2ccccc2)[nH]1 + hydrogen atom, [H] | 458.5 |
| C-C | N[C]=O + [c]1ccc(Oc2ccccc2)[nH]1 | 471.6 |
| C-H | NC(=O)c1ccc(Oc2c[c]ccc2)[nH]1 + hydrogen atom, [H] | 471.9 |
| C-H | NC(=O)c1ccc(Oc2[c]cccc2)[nH]1 + hydrogen atom, [H] | 475.0 |
| C-H | NC(=O)c1ccc(Oc2cc[c]cc2)[nH]1 + hydrogen atom, [H] | 475.5 |
| C-H | NC(=O)c1[c]cc(Oc2ccccc2)[nH]1 + hydrogen atom, [H] | 496.2 |
| C-H | NC(=O)c1c[c]c(Oc2ccccc2)[nH]1 + hydrogen atom, [H] | 504.3 |

**NC(=O)c1ccc(S)[nH]1**

| bond | radicals formed | bond dissociation enthalpy (kJ/mol) |
| --- | --- | --- |
| S-H | NC(=O)c1ccc([S])[nH]1 + hydrogen atom, [H] | 304.8 |
| N-H | NC(=O)C1=CC=C(S)[N]1 + hydrogen atom, [H] | 364.0 |
| C-S | NC(=O)c1cc[c][nH]1 + sulfanyl radical, [SH] | 397.2 |
| C-N | amino radical, [NH2] + O=[C]c1ccc(S)[nH]1 | 417.4 |
| C-C | N[C]=O + Sc1cc[c][nH]1 | 466.6 |
| C-H | NC(=O)c1[c]cc(S)[nH]1 + hydrogen atom, [H] | 495.7 |
| C-H | NC(=O)c1c[c]c(S)[nH]1 + hydrogen atom, [H] | 502.1 |

**NCc1ccc(-c2ccccc2)[nH]1**

| bond | radicals formed | bond dissociation enthalpy (kJ/mol) |
| --- | --- | --- |
| C-N | amino radical, [NH2] + [CH2]c1ccc(-c2ccccc2)[nH]1 | 295.8 |
| C-H | N[CH]c1ccc(-c2ccccc2)[nH]1 + hydrogen atom, [H] | 340.1 |
| N-H | NCC1=CC=C(c2ccccc2)[N]1 + hydrogen atom, [H] | 366.1 |
| N-H | [NH]Cc1ccc(-c2ccccc2)[nH]1 + hydrogen atom, [H] | 419.7 |
| C-C | [CH2]N + [c]1ccc(-c2ccccc2)[nH]1 | 438.4 |
| C-H | NCc1ccc(-c2[c]cccc2)[nH]1 + hydrogen atom, [H] | 466.8 |
| C-H | NCc1ccc(-c2c[c]ccc2)[nH]1 + hydrogen atom, [H] | 470.4 |
| C-H | NCc1ccc(-c2cc[c]cc2)[nH]1 + hydrogen atom, [H] | 472.8 |
| C-H | NCc1c[c]c(-c2ccccc2)[nH]1 + hydrogen atom, [H] | 496.9 |
| C-H | NCc1[c]cc(-c2ccccc2)[nH]1 + hydrogen atom, [H] | 499.1 |
| C-C | NCc1cc[c][nH]1 + phenyl radical, [c]1ccccc1 | 528.3 |

**NCc1ccc(Br)[nH]1**

| bond | radicals formed | bond dissociation enthalpy (kJ/mol) |
| --- | --- | --- |
| C-N | amino radical, [NH2] + [CH2]c1ccc(Br)[nH]1 | 302.0 |
| C-H | N[CH]c1ccc(Br)[nH]1 + hydrogen atom, [H] | 346.7 |
| C-Br | NCc1cc[c][nH]1 + bromine atom, [Br] | 364.1 |
| N-H | NCC1=CC=C(Br)[N]1 + hydrogen atom, [H] | 372.9 |
| N-H | [NH]Cc1ccc(Br)[nH]1 + hydrogen atom, [H] | 420.6 |
| C-C | [CH2]N + Brc1cc[c][nH]1 | 439.8 |
| C-H | NCc1[c]cc(Br)[nH]1 + hydrogen atom, [H] | 498.8 |
| C-H | NCc1c[c]c(Br)[nH]1 + hydrogen atom, [H] | 503.6 |